Heart of single atoms of H, H20, computed

Start (Å):
H (0.08, 1.11, -0.02); H (0.54, 2.07, 0.04); H (1.33, 2.50, 0.18); H (2.44, 2.60, -0.06); H (3.20, 1.81, 0.07); H (3.37, 0.75, -0.06); H (3.09, -0.11, -0.05); H (2.45, -1.00, -0.07); H (1.77, -1.78, 0.00); H (1.00, -2.55, -0.10); H (0.21, -3.26, -0.02); H (-0.88, -2.32, 0.07); H (-1.75, -1.75, 0.02); H (-2.50, -1.03, 0.04); H (-3.23, -0.22, 0.12); H (-3.43, 0.85, 0.10); H (-3.11, 1.82, 0.04); H (-2.40, 2.52, -0.03); H (-1.51, 2.48, 0.05); H (-0.54, 2.06, 0.05)

Relaxed: 10 H2 (hydrogen)
Energy released: 14.2 eV, ±2%